Conformers of CC(=O)Oc1nccc(-c2cccs2)n1, computed (isolated molecules, atoms numbered as in the SMILES, hydrogens last, ±0.1 kcal/mol)

conformer  shape                                                    relative energy (kcal/mol)
1          C1-C2-O4-C5 179°; C2-O4-C5-N6 98°; C8-C9-C10-C11 -1°     0.00
2          C1-C2-O4-C5 180°; C2-O4-C5-N6 93°; C8-C9-C10-C11 -174°   0.43
3          C1-C2-O4-C5 -34°; C2-O4-C5-N6 148°; C8-C9-C10-C11 -2°    3.05
4          C1-C2-O4-C5 -29°; C2-O4-C5-N6 -41°; C8-C9-C10-C11 -178°  3.61